## Conformers of C(=CCC1CCC1)=CC1CC1, calculated (isolated molecules, atoms numbered as in the SMILES, hydrogens last, machine-learned potential, ±0.1 kcal/mol)

| conformer | shape | ΔE (kcal/mol) |
| --- | --- | --- |
| 1 | C1-C2-C3-C4 111°; C2-C3-C4-C5 -68°; C1-C8-C9-C10 145° | 0.00 |
| 2 | C1-C2-C3-C4 -115°; C2-C3-C4-C5 173°; C1-C8-C9-C10 146° | 0.00 |
| 3 | C1-C2-C3-C4 112°; C2-C3-C4-C5 -173°; C1-C8-C9-C10 -13° | 0.17 |
| 4 | C1-C2-C3-C4 115°; C2-C3-C4-C5 172°; C1-C8-C9-C10 146° | 0.18 |
| 5 | C1-C2-C3-C4 121°; C2-C3-C4-C5 67°; C1-C8-C9-C10 -8° | 0.37 |